**Computed bond lengths and angles (gas phase, atoms numbered as in the SMILES, hydrogens last)**

C=CC[C@H](O)C=C

bond,length (Å)
C1=C2,1.334
C2-C3,1.495
C3-C4,1.534
C4-O5,1.413
C4-C6,1.496
C6=C7,1.330
C1-H8,1.080
C1-H9,1.082
C2-H10,1.085
C3-H11,1.092
C3-H12,1.091
C4-H13,1.099
O5-H14,0.962
C6-H15,1.084
C7-H16,1.079
C7-H17,1.080

angle,value (degrees)
C1-C2-C3,124.2
C2-C3-C4,111.0
C3-C4-O5,110.8
C3-C4-C6,110.9
O5-C4-C6,109.2
C4-C6-C7,124.6

CO/C(CCN)=N\C[S@](C)=O

bond,length (Å)
C1-O2,1.425
O2-C3,1.355
C3-C4,1.501
C4-C5,1.519
C5-N6,1.458
C3=N7,1.269
N7-C8,1.443
C8-S9,1.812
S9-C10,1.794
S9=O11,1.484
C1-H12,1.084
C1-H13,1.088
C1-H14,1.088
C4-H15,1.091
C4-H16,1.093
C5-H17,1.090
C5-H18,1.094
N6-H19,1.012
N6-H20,1.011
C8-H21,1.091
C8-H22,1.093
C10-H23,1.087
C10-H24,1.089
C10-H25,1.088

angle,value (degrees)
C1-O2-C3,119.7
O2-C3-C4,119.0
O2-C3-N7,119.5
C4-C3-N7,121.5
C3-C4-C5,113.1
C4-C5-N6,110.2
C3-N7-C8,117.1
N7-C8-S9,108.9
C8-S9-C10,95.8
C8-S9-O11,105.7
C10-S9-O11,106.8